Computed isomers (isolated molecules, 298.15 K, ±0.3 kcal/mol)

C16H23N5O3

isomer: relative enthalpy (kcal/mol)
NC(=O)c1ccccc1NC(=O)N[C@@H]1NCN[C@H]2OCCCC[C@@H]12: 0.0
NC(=O)c1ccccc1NC(=O)N[C@@H]1NCN[C@@H]2OCCCC[C@H]12: 0.2
NC(=O)c1ccccc1NC(=O)N[C@@H]1NCN[C@@H]2OCCCC[C@@H]12: 2.8
NC(=O)c1ccccc1NC(=O)N[C@@H]1NCN[C@H]2OCCCC[C@H]12: 3.6

C14H18F2O

COc1ccc([C@H]2CC[C@H](C(F)F)CC2)cc1: 0.0
COc1ccc([C@H]2CC[C@@H](C(F)F)CC2)cc1: 1.7

C12H10ClNO

N#CC/C=C/C(=O)Cc1ccc(Cl)cc1: 0.0
N#CC/C=C\C(=O)Cc1ccc(Cl)cc1: 1.7

C14H24N2O4S

C=C[C@@H]1[C@@H](OC(=O)[C@@H]2CCCNC2)[C@H](N)C[C@H]1S(C)(=O)=O: 0.0
C=C[C@@H]1[C@H](OC(=O)[C@@H]2CCCNC2)[C@@H](N)C[C@H]1S(C)(=O)=O: 0.8
C=C[C@@H]1[C@@H](OC(=O)[C@@H]2CCCNC2)[C@@H](N)C[C@H]1S(C)(=O)=O: 2.0
C=C[C@@H]1[C@@H](OC(=O)[C@H]2CCCNC2)[C@H](N)C[C@@H]1S(C)(=O)=O: 4.0